Acidities, computed (isolated molecules, 298.15 K, ±2 kJ/mol)

NC(=O)CNc1cccc(C(F)(F)F)c1:

ion formed	atom	deprotonation enthalpy (kJ/mol)
[NH-]C(=O)CNc1cccc(C(F)(F)F)c1	N	1441
NC(=O)C[N-]c1cccc(C(F)(F)F)c1	N	1448
NC(=O)[CH-]Nc1cccc(C(F)(F)F)c1	C	1509

CC1CCC(CCO)C1=O:

ion formed	atom	deprotonation enthalpy (kJ/mol)
C[C-]1CCC(CCO)C1=O	C	1471
CC1CC[C-](CCO)C1=O	C	1472
CC1CCC(CC[O-])C1=O	O	1550

CC(=O)Oc1coc(C(=O)O)n1:

ion formed	atom	deprotonation enthalpy (kJ/mol)
CC(=O)Oc1coc(C(=O)[O-])n1	O	1390
[CH2-]C(=O)Oc1coc(C(=O)O)n1	C	1463